**Tautomers (computed, isolated molecules, 298.15 K, ±0.3 to 0.9 kcal/mol)**

tautomer A: tautomer B, ΔH (A to B) (kcal/mol), ΔG (A to B) (kcal/mol), B at equilibrium (%)
NN=c1ccs[nH]1: NNc1ccsn1, -14.2, -14.2, >99
NNc1c[nH]cn1: NNc1cnc[nH]1, 2.9, 2.6, 1
N=NC1=CNCC(O)=C1: NNc1cncc(O)c1, -21.1, -20.7, >99
N=NC1=CNC=C(O)C1: NNc1cncc(O)c1, -19.5, -18.5, >99
NN=C1C=NC=C(O)C1: NNc1cncc(O)c1, -14.0, -14.0, >99
N=NC1=CNCC(=O)C1: NNc1cncc(O)c1, -14.0, -13.5, >99
NNc1cnccc1Cc1cc2[nH]ncc2cc1NO: NNc1cnccc1Cc1cc2n[nH]cc2cc1NO, 3.2, 3.0, <1
NN=c1cncc[nH]1: NNc1cnccn1, -9.2, -8.6, >99
N=NC1=CNC=CN1: NNc1cnccn1, -25.9, -26.2, >99
NN=c1cn[nH]cc1Br: NNc1cnncc1Br, -5.1, -4.9, >99
N=NC1=CNNC=C1Br: NNc1cnncc1Br, -32.2, -32.0, >99
NN=c1cnnc[nH]1: NNc1cnncn1, -6.7, -6.3, >99
N=NC1=CNN=CN1: NNc1cnncn1, -16.6, -17.3, >99
NN=c1cn[nH]cn1: NNc1cnncn1, 0.6, 0.4, 33
N=NC1=CNNC=N1: NNc1cnncn1, -30.8, -30.8, >99
N=NC1=CNNS1: NNc1cnns1, -27.6, -27.8, >99
NN=c1cn[nH]s1: NNc1cnns1, -4.6, -4.6, >99